Proton affinities, computed (gas phase, 298.15 K, ±2 kJ/mol)

COCc1ccncn1:

ion formed: atom | proton affinity (kJ/mol)
COCc1ccnc[nH+]1: N | 925.3
COCc1cc[nH+]cn1: N | 914.7

C1COCCC2CCC2C1:

C1C[OH+]CCC2CCC2C1: O | 846.5

COc1cc(CN)nc([N+](=O)[O-])n1:

COc1cc(CN)[nH+]c([N+](=O)[O-])n1: N | 920.7
COc1cc(C[NH3+])nc([N+](=O)[O-])n1: N | 912.2
COc1cc(CN)nc([N+](=O)[O-])[nH+]1: N | 881.9
C[OH+]c1cc(CN)nc([N+](=O)[O-])n1: O | 719.4

CC(C)(C)COCF:

CC(C)(C)C[OH+]CF: O | 782.0

Cc1ccc(-c2cccnc2C(=O)O)cc1:

Cc1ccc(-c2ccc[nH+]c2C(=O)O)cc1: N | 938.7
Cc1ccc(-c2cccnc2C(O)=[OH+])cc1: O | 871.9

COc1cncc(C)c1:

COc1c[nH+]cc(C)c1: N | 956.7
C[OH+]c1cncc(C)c1: O | 766.7

COC(=O)C(C)CCC(N)=O:

COC(=O)C(C)CCC(N)=[OH+]: O | 942.9

CSCC(=O)N(C)CN:

CSCC(=[OH+])N(C)CN: O | 931.9
CSCC(=O)N(C)C[NH3+]: N | 929.8
C[SH+]CC(=O)N(C)CN: S | 866.1

COCCc1cccc(CN)c1:

COCCc1cccc(C[NH3+])c1: N | 942.4
C[OH+]CCc1cccc(CN)c1: O | 865.4

O=C(O)CC1C=C1OC(F)(F)F:

OC(=[OH+])CC1C=C1OC(F)(F)F: O | 812.8

O=CN1CCOC(CO)C1:

OCC1CN(C=[OH+])CCO1: O | 891.0
O=CN1CC[OH+]C(CO)C1: O | 819.0